Calculated enthalpies of isomers of C14H17F (gas phase, 298.15 K, from a machine-learned potential, ±0.011 eV)

isomer	relative enthalpy (eV)
CC(C)/C(=C/c1ccc(F)cc1)C1CC1	0.000
CC(C)/C(=C\c1ccc(F)cc1)C1CC1	0.011